Computed reaction enthalpies from bond strengths (isolated molecules, 298.15 K, bond dissociation enthalpies in kJ/mol, ±2 kJ/mol)

CS(=O)CCC1CC1 + chlorine (ClCl) -> CS(=O)CC(Cl)C1CC1 + hydrogen chloride (Cl)
Broken: C-H in CS(=O)CCC1CC1 400, Cl-Cl in chlorine (ClCl) 242
Formed: C-Cl in CS(=O)CC(Cl)C1CC1 339, H-Cl in hydrogen chloride (Cl) 431
ΔH = 642 - 770 = -128 kJ/mol

CSCC(=O)CO + ammonia (N) -> NCC(=O)CO + methanethiol (CS)
Broken: C-S in CSCC(=O)CO 281, N-H in ammonia (N) 449
Formed: C-N in NCC(=O)CO 335, S-H in methanethiol (CS) 360
ΔH = 730 - 695 = 35 kJ/mol

CCC#CCC(C)C + chloromethane (CCl) -> ethane (CC) + CC(C)CC#CCCl
Broken: C-C in CCC#CCC(C)C 327, C-Cl in chloromethane (CCl) 350
Formed: C-C in ethane (CC) 377, C-Cl in CC(C)CC#CCCl 293
ΔH = 677 - 670 = 7 kJ/mol

C=CCCOCCC#N + hydrogen ([H][H]) -> C=CCCOCC + hydrogen cyanide (C#N)
Broken: C-C in C=CCCOCCC#N 507, H-H in hydrogen ([H][H]) 435
Formed: C-H in C=CCCOCC 429, C-H in hydrogen cyanide (C#N) 528
ΔH = 942 - 957 = -15 kJ/mol